## Calculated isomers of C8H16OS (gas phase, 298.15 K, machine-learned potential, ±0.2 kcal/mol)

{"isomer": "CO[C@@H]1CCCC[C@@H]1SC", "relative_enthalpy_kcal_per_mol": 0.9}
{"isomer": "CO[C@@H]1CCCC[C@H]1SC", "relative_enthalpy_kcal_per_mol": 0.0}